## Calculated bond dissociation enthalpy by substituent (isolated molecules, 298.15 K, from a machine-learned potential, ±2 kJ/mol)

substituent: molecule | product | bond dissociation enthalpy (kJ/mol)
dimethylamino: CN(C)c1cc(N)[nH]n1 | CN(C)C1=N[N]C(N)=C1 + [H] | 343
tert-butyl: CC(C)(C)c1cc(N)[nH]n1 | CC(C)(C)C1=N[N]C(N)=C1 + [H] | 370
4-nitrophenyl: Nc1cc(-c2ccc([N+](=O)[O-])cc2)n[nH]1 | NC1=CC(c2ccc([N+](=O)[O-])cc2)=N[N]1 + [H] | 372
aminomethyl: NCc1cc(N)[nH]n1 | NCC1=N[N]C(N)=C1 + [H] | 373
ethyl: CCc1cc(N)[nH]n1 | CCC1=N[N]C(N)=C1 + [H] | 374
isopropyl: CC(C)c1cc(N)[nH]n1 | CC(C)C1=N[N]C(N)=C1 + [H] | 374
carboxymethyl: Nc1cc(CC(=O)O)n[nH]1 | NC1=CC(CC(=O)O)=N[N]1 + [H] | 375
chloro: Nc1cc(Cl)n[nH]1 | NC1=CC(Cl)=N[N]1 + [H] | 375
benzyl: Nc1cc(Cc2ccccc2)n[nH]1 | NC1=CC(Cc2ccccc2)=N[N]1 + [H] | 377
fluoromethyl: Nc1cc(CF)n[nH]1 | NC1=CC(CF)=N[N]1 + [H] | 378
H: Nc1ccn[nH]1 | NC1=CC=N[N]1 + [H] | 379
acetyl: CC(=O)c1cc(N)[nH]n1 | CC(=O)C1=N[N]C(N)=C1 + [H] | 382
methoxycarbonyl: COC(=O)c1cc(N)[nH]n1 | COC(=O)C1=N[N]C(N)=C1 + [H] | 382
trifluoromethyl: Nc1cc(C(F)(F)F)n[nH]1 | NC1=CC(C(F)(F)F)=N[N]1 + [H] | 383
nitro: Nc1cc([N+](=O)[O-])n[nH]1 | NC1=CC([N+](=O)[O-])=N[N]1 + [H] | 387